Calculated geometry (gas phase, Å, at the energy minimum)

CC(C)(C)[C@@H]1C[C@H](C2CC2)CCC1=O, C13H22O

Rotational constants (GHz): 1.124, 0.436, 0.350

36
C13H22O
C 2.203 -2.679 -0.321
C 1.025 -1.866 -0.864
C -0.199 -2.786 -0.882
C 1.322 -1.423 -2.297
C 0.746 -0.674 0.076
C -0.465 0.193 -0.320
C -0.795 1.260 0.723
C -2.006 2.056 0.314
C -3.375 1.516 0.607
C -2.853 2.707 1.368
C 0.412 2.160 0.962
C 1.641 1.340 1.358
C 1.910 0.281 0.311
O 2.951 0.261 -0.311
H 2.002 -3.012 0.699
H 2.355 -3.567 -0.936
H 3.123 -2.100 -0.323
H -1.060 -2.319 -1.358
H -0.484 -3.084 0.129
H 0.034 -3.691 -1.444
H 2.199 -0.782 -2.339
H 0.475 -0.890 -2.732
H 1.506 -2.301 -2.917
H 0.514 -1.096 1.064
H -1.339 -0.440 -0.467
H -0.264 0.688 -1.275
H -1.034 0.752 1.667
H -1.896 2.602 -0.615
H -3.430 0.574 1.134
H -4.161 1.680 -0.113
H -3.288 3.672 1.156
H -2.565 2.554 2.398
H 0.186 2.898 1.733
H 0.629 2.713 0.043
H 2.530 1.958 1.456
H 1.450 0.845 2.314

CC(C)(C)[C@@H]1C[C@@H](CN)CCC1=O, C11H21NO

Rotational constants (GHz): 1.062, 0.640, 0.474

34
C11H21NO
C 1.896 0.025 1.827
C 1.144 -1.081 1.080
C 0.332 -1.891 2.091
C 2.189 -1.983 0.417
C 0.260 -0.438 -0.011
C -0.802 0.547 0.522
C -1.547 1.290 -0.590
C -0.665 2.292 -1.332
N -0.089 3.263 -0.406
C -2.195 0.297 -1.553
C -1.184 -0.724 -2.089
C -0.468 -1.399 -0.938
O -0.543 -2.598 -0.770
H 2.430 0.677 1.134
H 2.626 -0.423 2.501
H 1.229 0.643 2.427
H -0.199 -2.708 1.608
H -0.389 -1.262 2.615
H 1.004 -2.310 2.842
H 1.725 -2.816 -0.105
H 2.791 -1.414 -0.295
H 2.864 -2.385 1.174
H 0.936 0.140 -0.656
H -0.325 1.275 1.173
H -1.530 -0.008 1.118
H -2.347 1.868 -0.115
H -1.268 2.750 -2.126
H 0.163 1.780 -1.825
H 0.547 3.881 -0.891
H -0.818 3.847 -0.016
H -2.984 -0.244 -1.027
H -2.668 0.822 -2.385
H -1.673 -1.491 -2.685
H -0.442 -0.222 -2.715

CC(C)(C)[C@@H]1C[C@H](CN)CCC1=O, C11H21NO

Rotational constants (GHz): 1.317, 0.493, 0.405

34
C11H21NO
C -1.051 2.706 0.091
C -0.685 1.658 1.146
C -1.975 1.065 1.714
C 0.088 2.373 2.257
C 0.223 0.589 0.500
C -0.409 -0.177 -0.679
C 0.588 -1.089 -1.390
C -0.083 -1.785 -2.566
N 0.877 -2.573 -3.338
C 1.183 -2.090 -0.406
C 1.807 -1.381 0.798
C 0.791 -0.465 1.442
O 0.436 -0.625 2.591
H -1.587 3.529 0.565
H -0.158 3.117 -0.384
H -1.698 2.301 -0.686
H -1.765 0.330 2.487
H -2.574 0.595 0.934
H -2.578 1.863 2.151
H 1.008 2.811 1.864
H 0.343 1.696 3.067
H -0.517 3.185 2.665
H 1.096 1.117 0.093
H -1.246 -0.780 -0.313
H -0.819 0.534 -1.397
H 1.402 -0.477 -1.792
H -0.928 -2.376 -2.188
H -0.498 -1.027 -3.232
H 0.461 -2.873 -4.209
H 1.127 -3.416 -2.839
H 1.939 -2.706 -0.894
H 0.389 -2.759 -0.056
H 2.654 -0.779 0.458
H 2.158 -2.087 1.548

CC(C)(C)[C@@H]1C[C@@H](F)CCC1=O, C10H17FO

Rotational constants (GHz): 1.407, 0.726, 0.583

29
C10H17FO
C 1.711 -1.087 1.517
C 1.470 -0.197 0.294
C 2.305 1.073 0.475
C 1.936 -0.945 -0.955
C -0.025 0.184 0.235
C -0.985 -1.018 0.142
C -2.441 -0.605 0.211
F -2.683 -0.051 1.475
C -2.807 0.425 -0.834
C -1.863 1.628 -0.772
C -0.427 1.161 -0.863
O 0.296 1.516 -1.769
H 2.783 -1.245 1.645
H 1.330 -0.620 2.427
H 1.248 -2.067 1.414
H 2.216 1.736 -0.381
H 1.992 1.614 1.371
H 3.356 0.809 0.598
H 2.993 -1.193 -0.855
H 1.808 -0.339 -1.849
H 1.395 -1.883 -1.084
H -0.264 0.693 1.177
H -0.787 -1.717 0.953
H -0.831 -1.553 -0.798
H -3.087 -1.480 0.134
H -3.840 0.740 -0.692
H -2.739 -0.049 -1.816
H -2.054 2.327 -1.582
H -2.006 2.141 0.181

CC(C)(C)[C@@H]1C[C@@H](O)CCC1=O, C10H18O2

Rotational constants (GHz): 1.409, 0.737, 0.590

30
C10H18O2
C 0.756 2.033 1.575
C 0.804 1.390 0.187
C 0.158 2.325 -0.836
C 2.278 1.202 -0.184
C 0.118 0.008 0.243
C 0.162 -0.782 -1.080
C -0.383 -2.193 -0.934
O 0.499 -2.882 -0.049
C -1.808 -2.182 -0.400
C -1.901 -1.391 0.907
C -1.331 -0.002 0.711
O -2.013 0.987 0.873
H 1.298 2.979 1.564
H -0.266 2.228 1.890
H 1.233 1.385 2.313
H 0.218 1.915 -1.845
H -0.885 2.514 -0.595
H 0.689 3.278 -0.842
H 2.801 2.154 -0.091
H 2.405 0.859 -1.210
H 2.763 0.484 0.480
H 0.665 -0.597 0.976
H 1.188 -0.849 -1.436
H -0.421 -0.265 -1.844
H -0.367 -2.678 -1.915
H 0.205 -3.792 0.022
H -2.160 -3.204 -0.249
H -2.458 -1.728 -1.152
H -1.315 -1.900 1.675
H -2.930 -1.297 1.247

CC(C)(C)[C@@H]1C[C@H](O)CCC1=O, C10H18O2

Rotational constants (GHz): 1.397, 0.692, 0.539

30
C10H18O2
C 2.400 -0.266 0.146
C 1.231 0.194 1.017
C 1.535 1.576 1.600
C 1.081 -0.779 2.190
C -0.100 0.249 0.236
C -0.568 -1.100 -0.342
C -1.964 -1.007 -0.941
O -2.374 -2.243 -1.507
C -2.008 0.020 -2.053
C -1.535 1.382 -1.544
C -0.168 1.261 -0.905
O 0.779 1.895 -1.316
H 2.563 0.413 -0.687
H 3.309 -0.298 0.749
H 2.234 -1.270 -0.246
H 0.715 1.914 2.239
H 2.435 1.527 2.215
H 1.694 2.314 0.819
H 0.213 -0.529 2.803
H 0.983 -1.812 1.860
H 1.966 -0.723 2.826
H -0.872 0.570 0.950
H 0.116 -1.437 -1.125
H -0.566 -1.857 0.443
H -2.668 -0.706 -0.153
H -2.345 -2.915 -0.823
H -3.018 0.087 -2.454
H -1.357 -0.324 -2.860
H -2.235 1.751 -0.789
H -1.476 2.113 -2.346